Calculated conformers (gas phase, atoms numbered as in the SMILES, hydrogens last, machine-learned potential, ±0.1 kcal/mol):

C=CC[C@H](F)CC:

conformer	shape	energy above the lowest (kcal/mol)
1	C1-C2-C3-C4 -120°; C2-C3-C4-F5 -61°; C3-C4-C6-C7 179°	0.00
2	C1-C2-C3-C4 -119°; C2-C3-C4-F5 -171°; C3-C4-C6-C7 179°	0.10
3	C1-C2-C3-C4 123°; C2-C3-C4-F5 65°; C3-C4-C6-C7 -63°	0.27
4	C1-C2-C3-C4 111°; C2-C3-C4-F5 -174°; C3-C4-C6-C7 179°	0.41
5	C1-C2-C3-C4 -121°; C2-C3-C4-F5 -61°; C3-C4-C6-C7 -68°	0.51

C=CC[C@H](F)Cc1ccc(F)cc1:

conformer	shape	energy above the lowest (kcal/mol)
1	C1-C2-C3-C4 126°; C2-C3-C4-F5 62°; C3-C4-C6-C7 -66°; C4-C6-C7-C8 -72°	0.00
2	C1-C2-C3-C4 -123°; C2-C3-C4-F5 -172°; C3-C4-C6-C7 52°; C4-C6-C7-C8 -111°	0.16
3	C1-C2-C3-C4 -120°; C2-C3-C4-F5 -62°; C3-C4-C6-C7 -68°; C4-C6-C7-C8 -74°	0.46
4	C1-C2-C3-C4 -119°; C2-C3-C4-F5 -167°; C3-C4-C6-C7 -173°; C4-C6-C7-C8 -76°	0.67
5	C1-C2-C3-C4 -122°; C2-C3-C4-F5 -62°; C3-C4-C6-C7 52°; C4-C6-C7-C8 -106°	0.70

C=CC[C@H](F)Cc1ccccc1:

conformer	shape	energy above the lowest (kcal/mol)
1	C1-C2-C3-C4 -122°; C2-C3-C4-F5 -170°; C3-C4-C6-C7 53°; C4-C6-C7-C8 -109°	0.00
2	C1-C2-C3-C4 -121°; C2-C3-C4-F5 -61°; C3-C4-C6-C7 -68°; C4-C6-C7-C8 -73°	0.03
3	C1-C2-C3-C4 -122°; C2-C3-C4-F5 -62°; C3-C4-C6-C7 53°; C4-C6-C7-C8 -104°	0.45
4	C1-C2-C3-C4 -119°; C2-C3-C4-F5 -166°; C3-C4-C6-C7 -172°; C4-C6-C7-C8 102°	0.51
5	C1-C2-C3-C4 107°; C2-C3-C4-F5 -177°; C3-C4-C6-C7 50°; C4-C6-C7-C8 -113°	0.51

C=CC[C@H](F)Cc1ccncc1:

conformer	shape	energy above the lowest (kcal/mol)
1	C1-C2-C3-C4 126°; C2-C3-C4-F5 62°; C3-C4-C6-C7 -66°; C4-C6-C7-C8 -72°	0.00
2	C1-C2-C3-C4 -122°; C2-C3-C4-F5 -172°; C3-C4-C6-C7 52°; C4-C6-C7-C8 67°	0.16
3	C1-C2-C3-C4 -121°; C2-C3-C4-F5 -61°; C3-C4-C6-C7 -68°; C4-C6-C7-C8 -72°	0.50
4	C1-C2-C3-C4 -118°; C2-C3-C4-F5 -166°; C3-C4-C6-C7 -172°; C4-C6-C7-C8 -75°	0.62
5	C1-C2-C3-C4 -122°; C2-C3-C4-F5 -62°; C3-C4-C6-C7 53°; C4-C6-C7-C8 73°	0.71

C=CC[C@H](F)S:

conformer	shape	energy above the lowest (kcal/mol)
1	C1-C2-C3-C4 -118°; C2-C3-C4-F5 -59°; C3-C4-S6-H13 45°	0.00
2	C1-C2-C3-C4 -120°; C2-C3-C4-F5 -58°; C3-C4-S6-H13 -169°	0.08
3	C1-C2-C3-C4 115°; C2-C3-C4-F5 -172°; C3-C4-S6-H13 47°	0.14
4	C1-C2-C3-C4 -123°; C2-C3-C4-F5 -172°; C3-C4-S6-H13 41°	0.66
5	C1-C2-C3-C4 120°; C2-C3-C4-F5 -60°; C3-C4-S6-H13 46°	0.67

C=CCC[C@H](F)C1CC1:

conformer	shape	energy above the lowest (kcal/mol)
1	C1-C2-C3-C4 114°; C2-C3-C4-C5 -68°; C3-C4-C5-F6 -62°; C4-C5-C7-C8 -162°	0.00
2	C1-C2-C3-C4 120°; C2-C3-C4-C5 -179°; C3-C4-C5-F6 -60°; C4-C5-C7-C8 -90°	0.38
3	C1-C2-C3-C4 -117°; C2-C3-C4-C5 -176°; C3-C4-C5-F6 -59°; C4-C5-C7-C8 -90°	0.43
4	C1-C2-C3-C4 1°; C2-C3-C4-C5 -178°; C3-C4-C5-F6 -59°; C4-C5-C7-C8 -90°	0.57
5	C1-C2-C3-C4 1°; C2-C3-C4-C5 178°; C3-C4-C5-F6 -174°; C4-C5-C7-C8 -166°	0.98